# Proton affinities, calculated (isolated molecules, 298.15 K, ±0.5 kcal/mol)

## C#CC(C)CCS

ion formed,atom,proton affinity (kcal/mol)
C#CC(C)CC[SH2+],S,195.9

## C#CC(C)CCSC

ion formed,atom,proton affinity (kcal/mol)
C#CC(C)CC[SH+]C,S,205.7

## C#CCCC(C)C=O

ion formed,atom,proton affinity (kcal/mol)
C#CCCC(C)C=[OH+],O,195.8